Bond dissociation enthalpies of CC(=O)CC(=O)OCF (calculated, gas phase, 298.15 K, from a machine-learned potential, ±0.5 kcal/mol):

bond,radicals formed,bond dissociation enthalpy (kcal/mol)
C-F,[CH2]OC(=O)CC(C)=O + [F],115.2
C-H,CC(=O)CC(=O)O[CH]F + [H],102.1
C-H,[CH2]C(=O)CC(=O)OCF + [H],96.5
C-O,CC(=O)CC([O])=O + [CH2]F,94.7
C-O,CC(=O)C[C]=O + [O]CF,94.3
C-H,CC(=O)[CH]C(=O)OCF + [H],92.6
C-C,[CH2]C(C)=O + O=[C]OCF,86.1
C-C,[CH3] + O=[C]CC(=O)OCF,85.7
C-C,C[C]=O + [CH2]C(=O)OCF,77.8